## Proton affinities, computed (isolated molecules, 298.15 K, machine-learned potential, ±0.4 kcal/mol)

### CS(=O)(=O)OCF

{"ion_formed": "CS(=O)(=[OH+])OCF", "atom": "O", "proton_affinity_kcal_per_mol": 182.5}
{"ion_formed": "CS(=O)(=O)[OH+]CF", "atom": "O", "proton_affinity_kcal_per_mol": 166.1}

### CS(=O)(=O)OCS

{"ion_formed": "CS(=O)(=[OH+])OCS", "atom": "O", "proton_affinity_kcal_per_mol": 191.9}
{"ion_formed": "CS(=O)(=O)OC[SH2+]", "atom": "S", "proton_affinity_kcal_per_mol": 186.4}
{"ion_formed": "CS(=O)(=O)[OH+]CS", "atom": "O", "proton_affinity_kcal_per_mol": 176.3}

### CS(=O)(=O)OC[SiH3]

{"ion_formed": "CS(=O)(=[OH+])OC[SiH3]", "atom": "O", "proton_affinity_kcal_per_mol": 190.4}
{"ion_formed": "CS(=O)(=O)[OH+]C[SiH3]", "atom": "O", "proton_affinity_kcal_per_mol": 175.8}